Reaction enthalpies from bond strengths, calculated (isolated molecules, 298.15 K, bond dissociation enthalpies in kJ/mol, from a machine-learned potential, ±2 kJ/mol)

OCC1CCOC1 + C → CC1CCOC1 + CO
Broken: C-C in OCC1CCOC1 358.5, C-H in C 438.0
Formed: C-C in CC1CCOC1 366.8, C-H in CO 401.6
ΔH = 796.5 - 768.4 = 28.1 kJ/mol

O=CC1C=CCCC1 + CCl → CC=O + ClC1C=CCCC1
Broken: C-C in O=CC1C=CCCC1 282.1, C-Cl in CCl 349.7
Formed: C-C in CC=O 353.0, C-Cl in ClC1C=CCCC1 293.9
ΔH = 631.8 - 646.9 = -15.1 kJ/mol